Computed effects of one substituent (isolated molecules, 298.15 K, machine-learned potential, ±0.5 kcal/mol)

Bond dissociation enthalpy:

| substituent | molecule | product | bond dissociation enthalpy (kcal/mol) |
| --- | --- | --- | --- |
| tert-butyl | CC(C)(C)c1cccc(C#N)n1 | CC(C)(C)c1[c]ccc(C#N)n1 + [H] | 112.4 |
| acetyl | CC(=O)c1cccc(C#N)n1 | CC(=O)c1[c]ccc(C#N)n1 + [H] | 115.8 |
| benzyl | N#Cc1cccc(Cc2ccccc2)n1 | N#Cc1cc[c]c(Cc2ccccc2)n1 + [H] | 113.5 |
| cyano | N#Cc1cccc(C#N)n1 | N#Cc1[c]ccc(C#N)n1 + [H] | 115.4 |
| hydroxymethyl | N#Cc1cccc(CO)n1 | N#Cc1cc[c]c(CO)n1 + [H] | 113.9 |
| mercapto | N#Cc1cccc(S)n1 | N#Cc1cc[c]c(S)n1 + [H] | 114.2 |
| acetoxy | CC(=O)Oc1cccc(C#N)n1 | CC(=O)Oc1[c]ccc(C#N)n1 + [H] | 114.3 |
| carbamoyl | N#Cc1cccc(C(N)=O)n1 | N#Cc1cc[c]c(C(N)=O)n1 + [H] | 116.3 |
| methoxycarbonyl | COC(=O)c1cccc(C#N)n1 | COC(=O)c1[c]ccc(C#N)n1 + [H] | 115.6 |
| methylthio | CSc1cccc(C#N)n1 | CSc1[c]ccc(C#N)n1 + [H] | 114.1 |
| ethyl | CCc1cccc(C#N)n1 | CCc1[c]ccc(C#N)n1 + [H] | 113.4 |
| hydroxy | N#Cc1cccc(O)n1 | N#Cc1cc[c]c(O)n1 + [H] | 115.5 |

Deprotonation enthalpy:

| substituent | molecule | product | deprotonation enthalpy (kcal/mol) |
| --- | --- | --- | --- |
| acetyl | C#CCNC(=O)OCC(C)=O | C#CC[N-]C(=O)OCC(C)=O | 346.4 |
| chloro | C#CCNC(=O)OCCl | C#CC[N-]C(=O)OCCl | 345.7 |
| methyl | C#CCNC(=O)OCC | C#CC[N-]C(=O)OCC | 354.6 |
| bromo | C#CCNC(=O)OCBr | C#CC[N-]C(=O)OCBr | 344.2 |
| hydroxymethyl | C#CCNC(=O)OCCO | C#CC[N-]C(=O)OCCO | 346.4 |
| tert-butyl | C#CCNC(=O)OCC(C)(C)C | C#CC[N-]C(=O)OCC(C)(C)C | 352.9 |
| trifluoromethyl | C#CCNC(=O)OCC(F)(F)F | C#CC[N-]C(=O)OCC(F)(F)F | 346.2 |
| isopropyl | C#CCNC(=O)OCC(C)C | C#CC[N-]C(=O)OCC(C)C | 354.3 |
| methylthio | C#CCNC(=O)OCSC | C#CC[N-]C(=O)OCSC | 349.5 |
| cyclopropyl | C#CCNC(=O)OCC1CC1 | C#CC[N-]C(=O)OCC1CC1 | 354.8 |
| mercapto | C#CCNC(=O)OCS | C#CC[N-]C(=O)OCS | 348.7 |
| acetamido | C#CCNC(=O)OCNC(C)=O | C#CC[N-]C(=O)OCNC(C)=O | 346.8 |

Loss of hydrogen from the alcohol:

| substituent | molecule | product | reaction enthalpy (kcal/mol) |
| --- | --- | --- | --- |
| benzyl | C=CC(O)C(=O)OCCc1ccccc1 | C=CC(=O)C(=O)OCCc1ccccc1 + [H][H] | 20.5 |
| methoxycarbonyl | C=CC(O)C(=O)OCC(=O)OC | C=CC(=O)C(=O)OCC(=O)OC + [H][H] | 20.1 |
| amino | C=CC(O)C(=O)OCN | C=CC(=O)C(=O)OCN + [H][H] | 21.6 |
| isopropyl | C=CC(O)C(=O)OCC(C)C | C=CC(=O)C(=O)OCC(C)C + [H][H] | 20.6 |
| carbamoyl | C=CC(O)C(=O)OCC(N)=O | C=CC(=O)C(=O)OCC(N)=O + [H][H] | 18.9 |
| carboxy | C=CC(O)C(=O)OCC(=O)O | C=CC(=O)C(=O)OCC(=O)O + [H][H] | 20.7 |
| methyl | C=CC(O)C(=O)OCC | C=CC(=O)C(=O)OCC + [H][H] | 20.5 |
| dimethylamino | C=CC(O)C(=O)OCN(C)C | C=CC(=O)C(=O)OCN(C)C + [H][H] | 20.4 |
| chloro | C=CC(O)C(=O)OCCl | C=CC(=O)C(=O)OCCl + [H][H] | 19.8 |
| H | C=CC(O)C(=O)OC | C=CC(=O)C(=O)OC + [H][H] | 20.5 |
| formyl | C=CC(O)C(=O)OCC=O | C=CC(=O)C(=O)OCC=O + [H][H] | 20.1 |
| methoxy | C=CC(O)C(=O)OCOC | C=CC(=O)C(=O)OCOC + [H][H] | 20.8 |